## Calculated effects of one substituent (gas phase, 298.15 K, ±2 kJ/mol)

### Bond dissociation enthalpy

| substituent | molecule | product | bond dissociation enthalpy (kJ/mol) |
| --- | --- | --- | --- |
| vinyl | C=CCC(=O)CP(=O)(OC)OC | [CH2]C=C + COP(=O)(C[C]=O)OC | 297 |
| methylthio | COP(=O)(CC(=O)CSC)OC | COP(=O)(C[C]=O)OC + [CH2]SC | 334 |
| mercapto | COP(=O)(CC(=O)CS)OC | COP(=O)(C[C]=O)OC + [CH2]S | 336 |
| cyclopropyl | COP(=O)(CC(=O)CC1CC1)OC | COP(=O)(C[C]=O)OC + [CH2]C1CC1 | 349 |
| acetamido | COP(=O)(CC(=O)CNC(C)=O)OC | COP(=O)(C[C]=O)OC + [CH2]NC(C)=O | 349 |
| tert-butyl | COP(=O)(CC(=O)CC(C)(C)C)OC | COP(=O)(C[C]=O)OC + [CH2]C(C)(C)C | 364 |
| H | COP(=O)(CC(C)=O)OC | COP(=O)(C[C]=O)OC + [CH3] | 366 |
| benzyl | COP(=O)(CC(=O)CCc1ccccc1)OC | COP(=O)(C[C]=O)OC + [CH2]Cc1ccccc1 | 367 |

### Oxime formation with NO

| substituent | molecule | product | reaction enthalpy (kJ/mol) |
| --- | --- | --- | --- |
| nitro | O=C(CC(O)CO)C[N+](=O)[O-] | O=[N+]([O-])CC(CC(O)CO)=NO + O | -53 |
| isopropenyl | C=C(C)CC(=O)CC(O)CO | C=C(C)CC(CC(O)CO)=NO + O | -44 |
| H | CC(=O)CC(O)CO | CC(CC(O)CO)=NO + O | -41 |
| trimethylsilyl | C[Si](C)(C)CC(=O)CC(O)CO | C[Si](C)(C)CC(CC(O)CO)=NO + O | -41 |
| 4-nitrophenyl | O=C(Cc1ccc([N+](=O)[O-])cc1)CC(O)CO | O=[N+]([O-])c1ccc(CC(CC(O)CO)=NO)cc1 + O | -37 |
| acetoxy | CC(=O)OCC(=O)CC(O)CO | CC(=O)OCC(CC(O)CO)=NO + O | -37 |